## Isomers (computed, isolated molecules, 298.15 K)

### C7H13PS (±1.7 kJ/mol)

isomer: relative enthalpy (kJ/mol)
C=C(C)CC(=S)P(C)C: 0
C=CS[C@H](C=C)P(C)C: 36
C#CCCSCP(C)C: 86

### C12H16O2 (±1 kJ/mol)

COCC/C=C/c1ccc(OC)cc1: 0
COCC/C=C\c1ccc(OC)cc1: 7

### C5H10N4O3S (±2 kJ/mol)

COc1nc(S(C)(=O)=O)c(NN)[nH]1: 0
CC(C)(CS(N)(=O)=O)c1nnno1: 34
CN(C)CS(=O)(=O)c1nonc1N: 175

### C7H9NO (±1.7 kJ/mol)

C=C[C@H](N=C=O)C(=C)C: 0
C=CC[C@H](C=C)N=C=O: 6
C=C[C@H](N=C=O)C1CC1: 32
C[C@H]1N[C@@H]1c1ccco1: 49
C=C(C)[C@H]1O[C@H]1CC#N: 68
C=CC[C@H]1O[C@@H]1CC#N: 83
N#CC[C@H]1O[C@@H]1C1CC1: 106
N#C[C@H]1O[C@@H]1C1CCC1: 116
C#CC[C@H]1N[C@@H]1C(C)=O: 151
C=CC/C(C#CC)=N/O: 251
C#CC/C(CC=C)=N/O: 266
CC#C[C@H]1N[C@@H]1[C@@H]1CO1: 275

### C6H9NO2 (±0.8 kJ/mol)

COC[C@H](O)/C=C/C#N: 0
COC[C@H](O)/C=C\C#N: 4

### C6H10F3NO2 (±2 kJ/mol)

CC(=O)NC[C@H](O)CC(F)(F)F: 0
O=C(CC(F)(F)F)NCCCO: 22
CC[C@H](N)C(=O)OCC(F)(F)F: 47
COCCC(=O)NCC(F)(F)F: 67
OC[C@H]1CN(C(F)(F)F)CCO1: 118
CO[C@H]1CN(C(F)(F)F)CCO1: 141
C/N=C(\CCOC)OC(F)(F)F: 167
C/N=C(\COC)COC(F)(F)F: 206